**Bonds broken and formed (computed, gas phase, 298.15 K, bond dissociation enthalpies in kJ/mol, machine-learned potential, ±2 kJ/mol)**

CCc1cnc(N)nc1 + OO -> NO + CCc1cnc(O)nc1: ΔH -85.6 kJ/mol
  broken: N-C in CCc1cnc(N)nc1 463.1, O-O in OO 209.5
  formed: N-O in NO 265.9, C-O in CCc1cnc(O)nc1 492.3